Calculated bond strengths of CCC1CCN(S)C1 (gas phase, 298.15 K, from a machine-learned potential, ±0.5 kcal/mol)

bond,radicals formed,bond dissociation enthalpy (kcal/mol)
C-C,methyl radical ([CH3]) + [CH2]C1CCN(S)C1,89.8
C-C,ethyl radical ([CH2]C) + SN1C[CH]CC1,86.6
N-S,CCC1CC[N]C1 + sulfanyl radical ([SH]),59.8
C-H,[CH2]CC1CCN(S)C1 + hydrogen atom ([H]),101.6
C-H,C[CH]C1CCN(S)C1 + hydrogen atom ([H]),98.9
C-H,CC[C]1CCN(S)C1 + hydrogen atom ([H]),96.2
C-H,CCC1[CH]CN(S)C1 + hydrogen atom ([H]),97.8
C-H,CCC1C[CH]N(S)C1 + hydrogen atom ([H]),91.7
S-H,CCC1CCN([S])C1 + hydrogen atom ([H]),68.3
C-H,CCC1[CH]N(S)CC1 + hydrogen atom ([H]),91.8